Acidities (computed, isolated molecules, 298.15 K, from a machine-learned potential, ±0.02 eV)

**CC(=O)CCC(CC=O)c1ccc(F)cc1**

ion formed: atom, deprotonation enthalpy (eV)
CC(=O)CCC([CH-]C=O)c1ccc(F)cc1: C, 15.088
CC(=O)[CH-]CC(CC=O)c1ccc(F)cc1: C, 15.314
[CH2-]C(=O)CCC(CC=O)c1ccc(F)cc1: C, 15.512

**CC(C)C(O)C(=O)CP(C)C**

CC(C)C(O)C(=O)[CH-]P(C)C: C, 15.024
CC(C)[C-](O)C(=O)CP(C)C: C, 15.561
CC(C)C([O-])C(=O)CP(C)C: O, 15.658

**O=CCC=CC(=O)CF**

O=C[CH-]C=CC(=O)CF: C, 14.269
O=CCC=CC(=O)[CH-]F: C, 15.307

**N#CCNS(=O)(=O)CF**

N#CC[N-]S(=O)(=O)CF: N, 14.202
N#C[CH-]NS(=O)(=O)CF: C, 15.139
N#CCNS(=O)(=O)[CH-]F: C, 15.508

**NC(CO)CS**

NC(CO)C[S-]: S, 14.944
NC(C[O-])CS: O, 15.990
[NH-]C(CO)CS: N, 16.334

**Fc1cnsc1S**

Fc1cnsc1[S-]: S, 14.041

**O=[N+]([O-])C1C=CC=C1**

O=[N+]([O-])[c-]1cccc1: C, 13.938